Geometry and vibrations (computed, gas phase, Å, at the energy minimum)

C=C(/C=C/c1ccncc1)C1CCC1, C13H15N:

Frequencies (harmonic, cm-1): 18, 51, 74, 89, 149, 155, 172, 240, 276, 318, 329, 384, 462, 501, 516, 602, 617, 637, 678, 709, 752, 760, 794, 820, 871, 873, 889, 910, 917, 942, 950, 963, 977, 992, 999, 1003, 1009, 1056, 1066, 1090, 1109, 1136, 1202, 1223, 1242, 1248, 1258, 1264, 1267, 1274, 1286, 1302, 1308, 1337, 1367, 1408, 1444, 1454, 1482, 1491, 1518, 1531, 1598, 1641, 1655, 1684, 3034, 3061, 3065, 3070, 3117, 3123, 3137, 3151, 3154, 3169, 3172, 3173, 3189, 3203, 3244
Zero-point energy: 155.0 kcal/mol
Entropy at 298.15 K (vibrations below 60 cm^-1 counted as 60): 469.6 J/(mol K)
Rotational constants (GHz): 1.784, 0.290, 0.257

29
C=C(/C=C/c1ccncc1)C1CCC1 C13H15N
H 1.17 -1.11 -1.42
H 2.02 -5.00 0.82
H 0.65 2.02 -3.24
H 0.92 2.57 0.50
H -1.63 1.38 -0.68
H -0.77 -0.23 0.77
H 1.78 -2.87 -0.37
C -0.17 2.45 0.50
H 1.45 0.35 -3.20
H -0.99 -4.07 3.45
H -1.65 3.45 -2.05
C 0.49 -0.46 -0.89
H 0.11 3.59 -1.87
H -0.48 1.99 1.43
C 1.13 -3.09 0.47
C -0.64 1.82 -0.84
C 1.27 -4.29 1.14
C 0.24 0.83 -1.53
C 0.16 -2.17 0.89
C -0.61 -2.54 2.00
C -0.87 3.76 0.07
H -1.90 3.79 0.43
N 0.53 -4.65 2.19
C 0.81 1.09 -2.72
C -0.39 -3.78 2.60
H -0.38 4.70 0.30
C -0.81 3.25 -1.39
C -0.07 -0.88 0.25
H -1.37 -1.88 2.38

C=C(/C=C\c1ccncc1)C1CCC1, C13H15N:

Frequencies (harmonic, cm-1): 28, 47, 69, 88, 137, 157, 208, 226, 300, 316, 387, 399, 469, 494, 506, 588, 629, 676, 696, 738, 748, 762, 786, 798, 808, 864, 894, 908, 920, 934, 941, 966, 983, 989, 992, 1004, 1007, 1056, 1066, 1090, 1103, 1136, 1196, 1205, 1230, 1242, 1245, 1253, 1262, 1272, 1278, 1286, 1317, 1357, 1383, 1424, 1441, 1462, 1483, 1491, 1517, 1528, 1593, 1634, 1651, 1684, 3059, 3060, 3070, 3077, 3117, 3125, 3137, 3139, 3148, 3160, 3169, 3172, 3192, 3195, 3239
Zero-point energy: 155.0 kcal/mol
Entropy at 298.15 K (vibrations below 60 cm^-1 counted as 60): 465.7 J/(mol K)
Rotational constants (GHz): 1.093, 0.505, 0.423

29
C=C(/C=C\c1ccncc1)C1CCC1 C13H15N
C 1.12 3.29 0.97
H -0.45 -1.46 1.87
H 0.68 1.06 -2.06
H -2.92 0.18 1.08
H 2.31 1.73 1.85
H 1.23 3.96 1.82
C 1.55 1.18 -0.10
H -0.49 0.31 1.68
C -2.27 -1.56 -0.06
H 2.35 -2.16 -0.51
H -2.17 -2.63 0.14
C 0.25 2.94 -1.10
C 2.20 -0.14 -0.12
C -0.87 -0.91 -0.20
H -0.33 3.32 -1.93
H -2.99 -1.41 -0.86
C 1.72 2.04 0.99
C 0.05 -2.81 -1.49
C 1.66 -1.33 -0.47
C -0.91 -0.63 1.32
H 3.25 -0.14 0.14
H 0.88 -3.39 -1.87
N 0.39 3.75 -0.05
H -0.99 0.04 -0.72
C -2.44 -0.78 1.26
H -0.95 -3.14 -1.72
C 0.81 1.66 -1.17
C 0.27 -1.69 -0.77
H -2.94 -1.28 2.08